Computed forces (±9 kJ/mol/nm), one bond to hydrogen stretched or pressed. Atoms in the order of the SMILES, hydrogens last

| molecule | bond | relaxed length (nm) | length (nm) | force on H, away from its neighbour (kJ/mol/nm) | energy above the relaxed shape (kJ/mol) |
| --- | --- | --- | --- | --- | --- |
| CC(=O)NCN(C=O)CCCO | C10–H22 | 0.1091 | 0.1200 | -2516 | 15.2 |
| CS(=O)(=O)/C(O)=C/C(=O)Cc1ccc(Cl)cc1 | C10–H24 | 0.1088 | 0.1306 | -3847 | 51.3 |
| C=C(C)[N+](=O)[O-] | C3–H9 | 0.1086 | 0.0956 | 6269 | 36.0 |
| COC(=O)CC(=O)C(=O)CC(N)=O | C1–H16 | 0.1086 | 0.0956 | 6282 | 36.0 |
| C=C[C@H](CCO)O/C=C/CN | C10–H24 | 0.1096 | 0.1009 | 3403 | 13.6 |
| C=CCc1cc(S)[nH]n1 | C3–H13 | 0.1091 | 0.1420 | -4177 | 93.3 |
| O=[N+]([O-])OC/C=C\CO | O9–H16 | 0.0961 | 0.0884 | 5008 | 17.7 |
| CC(=O)OCC(=N)Cl | N7–H14 | 0.1016 | 0.1118 | -3054 | 17.4 |